# Enthalpies of homolysis of CC(C)CCCBr, computed (isolated molecules, 298.15 K, from a machine-learned potential, ±0.4 kcal/mol)

| bond | radicals formed | enthalpy of homolysis (kcal/mol) |
| --- | --- | --- |
| C-C | [CH3] + C[CH]CCCBr | 87.8 |
| C-C | C[CH]C + [CH2]CCBr | 87.5 |
| C-C | [CH2]C(C)C + [CH2]CBr | 87.0 |
| C-C | [CH2]CC(C)C + [CH2]Br | 89.7 |
| C-Br | [CH2]CCC(C)C + [Br] | 71.5 |
| C-H | [CH2]C(C)CCCBr + [H] | 101.8 |
| C-H | C[C](C)CCCBr + [H] | 96.6 |
| C-H | CC(C)[CH]CCBr + [H] | 99.1 |
| C-H | CC(C)C[CH]CBr + [H] | 95.3 |
| C-H | CC(C)CC[CH]Br + [H] | 98.5 |